Tautomeric equilibria, computed (isolated molecules, 298.15 K, machine-learned potential, ±1.2 kJ/mol)

tautomer A: tautomer B | ΔH (A to B) (kJ/mol) | ΔG (A to B) (kJ/mol) | B at equilibrium (%)
NCCC=O: NCC=CO | 22.7 | 24.9 | <1
O=C(Br)CB(O)O: OB(O)C=C(O)Br | 58.6 | 61.6 | <1
O=C(CCF)C1CCC1: OC(=CCF)C1CCC1 | 40.1 | 41.3 | <1
O=C(CCF)C1CCC1: OC(CCF)=C1CCC1 | 46.3 | 45.5 | <1
O=C(CCO)CC(F)F: OCCC(O)=CC(F)F | 39.4 | 40.1 | <1
O=C(CCO)CC(F)F: OCC=C(O)CC(F)F | 38.6 | 37.3 | <1
O=C(CO)CBr: OCC(O)=CBr | 36.2 | 37.2 | <1
O=C(CO)CBr: O=CC(O)CBr | 6.1 | 7.8 | 4
O=C(CO)CBr: OC=C(O)CBr | 21.4 | 22.9 | <1
O=C(CO)CCO: OC=C(O)CCO | 36.9 | 38.3 | <1
O=C(CO)CCO: O=CC(O)CCO | 17.1 | 18.2 | <1
O=C(CO)CCO: OCC=C(O)CO | 48.8 | 49.7 | <1
O=C(CO)CF: OCC(O)=CF | 45.8 | 46.6 | <1
O=C(CO)CF: OC=C(O)CF | 27.8 | 29.0 | <1
O=C(CO)CF: O=CC(O)CF | 9.2 | 10.6 | 1
O=C(CO)CO: O=CC(O)CO | 10.6 | 12.1 | <1
O=C(CO)CO: OC=C(O)CO | 36.5 | 37.2 | <1
O=C(CO)C[SiH3]: OC=C(O)C[SiH3] | 47.8 | 47.3 | <1
O=C(CO)C[SiH3]: O=CC(O)C[SiH3] | 25.0 | 25.5 | <1
O=C(CO)C[SiH3]: OCC(O)=C[SiH3] | 48.8 | 48.7 | <1
O=C(C[N+](=O)[O-])C(F)F: O=[N+]([O-])CC(O)=C(F)F | 43.5 | 44.9 | <1
O=C(C[N+](=O)[O-])C(F)F: [O-][N+](O)=C=C(O)C(F)F | 177.5 | 175.6 | <1
O=C(C[N+](=O)[O-])C(F)F: O=[N+]([O-])C=C(O)C(F)F | -8.4 | -4.7 | 87
O=C(C[N+](=O)[O-])C(F)F: [O-][N+](O)=CC(O)=C(F)F | 71.6 | 72.9 | <1
O=C(C[SiH3])CCl: OC(=C[SiH3])CCl | 35.2 | 36.5 | <1
O=C(C[SiH3])CCl: OC(=CCl)C[SiH3] | 29.9 | 32.2 | <1
O=C(C[SiH3])[N+](=O)[O-]: O=[N+]([O-])C(O)=C[SiH3] | 28.2 | 34.8 | <1